## Reaction energies (computed, isolated molecules, 298.15 K, ±3 kJ/mol)

reaction: reaction enthalpy (kJ/mol)
C#CC1CNCCC(CSc2nn[nH]n2)C1 + ClCl (chlorine) -> C#CC1CNC(Cl)CC(CSc2nn[nH]n2)C1 + Cl (hydrogen chloride): -157
C#CC1CNCCC(CSc2nn[nH]n2)C1 + C (methane) -> C#C (acetylene) + CC1CNCCC(CSc2nn[nH]n2)C1: 26
C#CC1CNCCC(CSc2nn[nH]n2)C1 + [H][H] (hydrogen) -> C=CC1CNCCC(CSc2nn[nH]n2)C1: -162
C#CC1CNCCC(CSc2nn[nH]n2)C1 + ClCl (chlorine) -> C#CC1CNCCC(C(Cl)Sc2nn[nH]n2)C1 + Cl (hydrogen chloride): -113
C=CCOC(=O)CC=O + [H][H] (hydrogen) -> C=CCOC(=O)CCO: -89
C=CCOC(=O)CC=O + O (water) -> C=CCOC(=O)CC(O)O: -47
C=CCOC(=O)CC=O + CO (methanol) -> C=CCOC(=O)CC(O)OC: -67
C=CCOC(=O)CC=O + Cl (hydrogen chloride) -> O=CCC(=O)OCCCCl: -73
C=CCCC(=O)C(O)CC#N + Cl (hydrogen chloride) -> CC(Cl)CCC(=O)C(O)CC#N: -75
C=CCCC(=O)C(O)CC#N + BrBr (bromine) -> N#CCC(O)C(=O)CCC(Br)CBr: -124
C=CCCC(=O)C(O)CC#N + Cl (hydrogen chloride) -> N#CCC(O)C(=O)CCCCCl: -60
C=CCCC(=O)C(O)CC#N + C#N (hydrogen cyanide) -> C=CCCC(O)(C#N)C(O)CC#N: -41
C=CC(N=C=O)C(C)C + [H][H] (hydrogen) -> CCC(N=C=O)C(C)C: -132
C=CC(N=C=O)C(C)C + Cl (hydrogen chloride) -> CC(C)C(N=C=O)C(C)Cl: -74
C=CC(N=C=O)C(C)C + Cl (hydrogen chloride) -> CC(C)C(CCCl)N=C=O: -68
C=CC(N=C=O)C(C)C + C (methane) -> C=CCN=C=O + CC(C)C (isobutane): 27
COC(N)C(=O)OCCl + C (methane) -> COC(C)N + O=COCCl: 29
COC(N)C(=O)OCCl + O (water) -> COC(N)C(=O)O + OCCl: 4
COC(N)C(=O)OCCl + O (water) -> COC(N)C(=O)OCO + Cl (hydrogen chloride): -11
COC(N)C(=O)OCCl + ClCl (chlorine) -> COC(N)(Cl)C(=O)OCCl + Cl (hydrogen chloride): -131
Oc1c[nH]c(-c2ccccc2)n1 + ClCl (chlorine) -> Oc1c[nH]c(-c2ccc(Cl)cc2)n1 + Cl (hydrogen chloride): -122
Oc1c[nH]c(-c2ccccc2)n1 + ClCl (chlorine) -> Oc1c[nH]c(-c2ccccc2Cl)n1 + Cl (hydrogen chloride): -122
Oc1c[nH]c(-c2ccccc2)n1 + O[N+](=O)[O-] (nitric acid) -> O=[N+]([O-])c1cccc(-c2nc(O)c[nH]2)c1 + O (water): -128
Oc1c[nH]c(-c2ccccc2)n1 + O[N+](=O)[O-] (nitric acid) -> O=[N+]([O-])c1ccc(-c2nc(O)c[nH]2)cc1 + O (water): -127